## Computed bond strengths (gas phase, 298.15 K, ±0.02 eV)

### CC(C)CC(C)CCO

bond,radicals formed,bond dissociation enthalpy (eV)
O-H,CC(C)CC(C)CC[O] + [H],4.549
C-H,[CH2]C(C)CC(C)CCO + [H],4.424
C-H,[CH2]C(CCO)CC(C)C + [H],4.398
C-H,CC(C)[CH]C(C)CCO + [H],4.290
C-H,CC(C)CC(C)[CH]CO + [H],4.289
C-H,C[C](C)CC(C)CCO + [H],4.171
C-H,C[C](CCO)CC(C)C + [H],4.139
C-H,CC(C)CC(C)C[CH]O + [H],4.102
C-O,[CH2]CC(C)CC(C)C + [OH],4.055
C-C,[CH3] + C[CH]CC(C)CCO,3.798
C-C,CC(C)C[CH]CCO + [CH3],3.796
C-C,C[CH]CC(C)C + [CH2]CO,3.764
C-C,C[CH]C + [CH2]C(C)CCO,3.758
C-C,[CH2]C(C)C + C[CH]CCO,3.754
C-C,[CH2]C(C)CC(C)C + [CH2]O,3.730

### CC(=O)C(O)C=O

bond,radicals formed,bond dissociation enthalpy (eV)
O-H,CC(=O)C([O])C=O + [H],4.731
C-H,[CH2]C(=O)C(O)C=O + [H],4.153
C-H,CC(=O)C(O)[C]=O + [H],3.937
C-C,[CH3] + O=[C]C(O)C=O,3.796
C-O,CC(=O)[CH]C=O + [OH],3.775
C-H,CC(=O)[C](O)C=O + [H],3.269
C-C,CC(=O)[CH]O + [CH]=O,2.779
C-C,C[C]=O + O=C[CH]O,2.753